**Enthalpies of isomers (calculated, gas phase, 298.15 K)**

**C15H27BO4S (±4 kJ/mol)**

isomer: ΔH relative to the lowest isomer listed (kJ/mol)
COC(=O)C[C@@H](C)[C@H]1CC[C@@H]2SCC[C@@H](B(O)O)C[C@H]2C1: 0
CC(C)OB(O)[C@@H]1CC[C@@H]2[C@H](CCCS[C@@H]2O)C[C@H]1C=O: 111

**C14H11NO2 (±1.1 kJ/mol)**

C#C/C=C/C=C/C=C/c1ccc([N+](=O)[O-])cc1: 0
C#C/C=C/C=C\C=C\c1ccc([N+](=O)[O-])cc1: 6
C#C/C=C/C=C/C=C\c1ccc([N+](=O)[O-])cc1: 10
C#C/C=C/C=C\C=C/c1ccc([N+](=O)[O-])cc1: 17

**C17H27ClO4 (±1.3 kJ/mol)**

CCO[C@@H]1C[C@@H](Cl)[C@]2(OC(=O)C3CCCCC3)OCCC[C@H]12: 0
CCO[C@@H]1C[C@@H](Cl)[C@@]2(OC(=O)C3CCCCC3)OCCC[C@H]12: 15
CCO[C@@H]1C[C@@H](Cl)[C@@]2(OC(=O)C3CCCCC3)OCCC[C@@H]12: 19
CCO[C@@H]1C[C@@H](Cl)[C@]2(OC(=O)C3CCCCC3)OCCC[C@@H]12: 43